## Isomers, computed (isolated molecules, 298.15 K)

### C6H12FNO2 (±0.5 kcal/mol)

isomer: ΔH relative to the lowest isomer listed (kcal/mol)
CC(=O)N[C@H](F)CCCO: 0.0
CC(=O)NC[C@H](CO)CF: 3.2
CC(C)N[C@H](CF)C(=O)O: 4.1
CC(C)(C)[C@H](NF)C(=O)O: 40.5

### C14H13NO3 (±0.3 kcal/mol)

C=C[C@H](OC/C=C/C(=O)O)c1ccc(C#N)cc1: 0.0
C=C[C@H](OC/C=C\C(=O)O)c1ccc(C#N)cc1: 1.2

### C10H14N2O2 (±0.6 kcal/mol)

NC(=O)C[C@](N)(O)Cc1ccccc1: 0.0
NC(=O)C[C@H](CO)c1ccc(N)cc1: 6.7
COC(=O)N(CN)Cc1ccccc1: 16.1
CNc1ccc(NC(=O)COC)cc1: 30.2
N[C@]1(Cc2ccco2)CC[C@H]1/C=N\O: 88.6

### C10H12S2 (±0.5 kcal/mol)

Cc1ccc([C@H]2CSCS2)cc1: 0.0
CSc1cccc(/C=C/CS)c1: 13.9
C=C[C@H](S/C=C\C)c1cccs1: 35.2
CS/C(=C\c1cccs1)C1CC1: 38.3
CS/C=C\[C@H]1C[C@H]1c1cccs1: 39.5

### C6H10OSi (±0.18 kcal/mol)

O=C/C=C(\[SiH3])C1CC1: 0.0
O=C/C=C(/[SiH3])C1CC1: 2.3

### C11H10N2O2Si (±0.3 kcal/mol)

N#Cc1ccc([C@H]2C(=O)NC(=O)[C@@H]2[SiH3])cc1: 0.0
N#Cc1ccc([C@H]2C(=O)NC(=O)[C@H]2[SiH3])cc1: 0.4